Calculated isomers (isolated molecules, 298.15 K)

C9H14N2O3 (±0.01 eV):

isomer	relative enthalpy (eV)
CC(C)(C)[C@H]1C(=O)NC(=O)[C@H]1C(N)=O	0.314
CC(C)(C)[C@H]1C(=O)NC(=O)[C@@H]1C(N)=O	0.000

C10H6F3NO (±0.03 eV):

isomer	relative enthalpy (eV)
N#CCC(=O)c1cccc(C(F)(F)F)c1	0.992
FC(F)(F)Oc1ccc2cnccc2c1	0.649
Oc1ccc2ccc(C(F)(F)F)cc2n1	0.000

C17H25NOS2 (±0.013 eV):

isomer	relative enthalpy (eV)
c1cc(C[C@H]2CCCSC2)ncc1OC[C@H]1CCCCS1	0.030
c1cc(C[C@H]2CCCSC2)ncc1OC[C@@H]1CCCCS1	0.000

C6H6N8O3 (±0.03 eV):

isomer	relative enthalpy (eV)
C=CN(C#N)N/C(=N\OC(=O)O)c1nn[nH]n1	3.640
CC(=O)Nc1nc(C(=O)Oc2nnn[nH]2)n[nH]1	0.000

C6H9F3O2 (±0.009 eV):

isomer	relative enthalpy (eV)
OO[C@H]1CCC[C@H]1C(F)(F)F	0.125
OO[C@H]1CCC[C@@H]1C(F)(F)F	0.000

C10H8O2S (±0.02 eV):

isomer	relative enthalpy (eV)
c1coc([C@H]2O[C@@H]2c2cccs2)c1	2.490
c1coc(-c2ccc([C@H]3CO3)s2)c1	2.486
c1csc(-c2ccc([C@H]3CO3)o2)c1	2.434
CC#CC(=O)CC(=O)c1cccs1	2.409
C#C[C@H]1C(=O)OC[C@@H]1c1cccs1	2.254
C#C[C@H]1COC(=O)[C@@H]1c1cccs1	2.220
CSc1cc2ccc(C=O)cc2o1	0.924
COC(=O)c1cc2ccccc2s1	0.000

C8H11N3O2 (±0.01 eV):

isomer	relative enthalpy (eV)
C1CC[C@H]2Oc3n[nH]nc3[C@@H]2OC1	0.141
C1CC[C@H]2Oc3n[nH]nc3[C@H]2OC1	0.000

C10H13BrClN3O3S (±0.013 eV):

isomer	relative enthalpy (eV)
COC(=O)N(N)[C@]1(Cl)OC[C@]2(Br)SCC[C@H]2[C@H]1C#N	0.405
COC(=O)N(N)[C@]1(Cl)OC[C@]2(Br)SCC[C@H]2[C@@H]1C#N	0.225
COC(=O)N(N)[C@]1(Cl)OC[C@]2(Br)SCC[C@@H]2[C@@H]1C#N	0.033
COC(=O)N(N)[C@]1(Cl)OC[C@]2(Br)SCC[C@@H]2[C@H]1C#N	0.000